Calculated reaction energies (gas phase, 298.15 K, machine-learned potential, ±3 kJ/mol)

reaction	reaction enthalpy (kJ/mol)	Gibbs energy of reaction (kJ/mol)	log10 K
C#CC1CCC(=O)C(Cl)C1 ⇌ C#CC1C=CC(=O)CC1 + Cl	46.6	0.8	-0.1
C#CC1CCC(=O)C(F)C1 + [H][H] ⇌ C=CC1CCC(=O)C(F)C1	-170.2	-133.4	23.4
C#CC1CCC(=O)C(N(C)C)C1 + CO ⇌ C#CC1CCC(O)(OC)C(N(C)C)C1	-52.7	5.0	-0.9
C#CC1CCC(=O)C(N)C1 + CN ⇌ C#CC1CCC(=NC)C(N)C1 + O	-0.9	4.0	-0.7
C#CC1CCC(=O)C(NC(C)=O)C1 + O ⇌ C#CC1CCC(=O)C(N)C1 + CC(=O)O	28.3	20.9	-3.7
C#CC1CCC(=O)C(OC(C)=O)C1 + O ⇌ C#CC1CCC(=O)C(O)C1 + CC(=O)O	1.1	-4.5	0.8
C#CC1CCC(=O)C(S(C)(=O)=O)C1 + NO ⇌ C#CC1CCC(=NO)C(S(C)(=O)=O)C1 + O	-51.8	-44.7	7.8
C#CC1CCC(=O)C(S)C1 + CN ⇌ C#CC1CCC(=NC)C(S)C1 + O	-3.2	1.1	-0.2